Enthalpies of isomers (calculated, isolated molecules, 298.15 K)

C5H7FO2 (±0.008 eV)

{"isomer": "O=C[C@@H](F)/C=C\\CO", "delta_h_relative_to_the_lowest_isomer_listed_ev": 0.000}
{"isomer": "O=C[C@@H](F)/C=C/CO", "delta_h_relative_to_the_lowest_isomer_listed_ev": 0.050}

C10H8BrFO (±0.01 eV)

{"isomer": "O=C(/C=C\\c1ccc(F)cc1)CBr", "delta_h_relative_to_the_lowest_isomer_listed_ev": 0.220}
{"isomer": "O=C(/C=C/c1ccc(F)cc1)CBr", "delta_h_relative_to_the_lowest_isomer_listed_ev": 0.000}

C7H7ClS (±0.018 eV)

{"isomer": "CSc1ccccc1Cl", "delta_h_relative_to_the_lowest_isomer_listed_ev": 0.132}
{"isomer": "Sc1ccc(CCl)cc1", "delta_h_relative_to_the_lowest_isomer_listed_ev": 0.000}
{"isomer": "Sc1cccc(CCl)c1", "delta_h_relative_to_the_lowest_isomer_listed_ev": 0.004}
{"isomer": "Clc1cscc1C1CC1", "delta_h_relative_to_the_lowest_isomer_listed_ev": 1.098}

C7H13NO2 (±0.009 eV)

{"isomer": "NC[C@@H]1CC[C@H](C(=O)O)C1", "delta_h_relative_to_the_lowest_isomer_listed_ev": 0.000}
{"isomer": "NC[C@@H]1CC[C@@H](C(=O)O)C1", "delta_h_relative_to_the_lowest_isomer_listed_ev": 0.018}

C9H14O2 (±0.009 eV)

{"isomer": "C1C[C@@H]2C[C@H]3OCC[C@@H]3[C@H]2O1", "delta_h_relative_to_the_lowest_isomer_listed_ev": 0.675}
{"isomer": "C1C[C@@H]2C[C@H]3OCC[C@@H]3[C@@H]2O1", "delta_h_relative_to_the_lowest_isomer_listed_ev": 0.000}
{"isomer": "C1C[C@@H]2C[C@@H]3OCC[C@@H]3[C@H]2O1", "delta_h_relative_to_the_lowest_isomer_listed_ev": 0.007}
{"isomer": "C1C[C@@H]2C[C@@H]3OCC[C@H]3[C@H]2O1", "delta_h_relative_to_the_lowest_isomer_listed_ev": 1.062}

C15H16BrN5O2 (±0.014 eV)

{"isomer": "O=C(Nc1nccnc1OC[C@@H]1CC[C@@H](Br)C1)c1cnccn1", "delta_h_relative_to_the_lowest_isomer_listed_ev": 0.016}
{"isomer": "O=C(Nc1nccnc1OC[C@@H]1CC[C@H](Br)C1)c1cnccn1", "delta_h_relative_to_the_lowest_isomer_listed_ev": 0.000}

C14H18N2O3Si (±0.04 eV)

{"isomer": "CNC[Si](C)(C)c1ccc2cc(O)c(C(=O)O)cc2n1", "delta_h_relative_to_the_lowest_isomer_listed_ev": 0.000}
{"isomer": "C[Si](C)(C)[C@@H](CO)c1cnnc2c(C(=O)O)cccc12", "delta_h_relative_to_the_lowest_isomer_listed_ev": 0.703}
{"isomer": "C[Si](C)(C)c1cc(NO)c(NC(=O)c2ccccc2)o1", "delta_h_relative_to_the_lowest_isomer_listed_ev": 2.187}

C4H9O6P (±0.02 eV)

{"isomer": "CC(=O)[C@@H](CO)OP(=O)(O)O", "delta_h_relative_to_the_lowest_isomer_listed_ev": 0.357}
{"isomer": "O=C(CCCO)OP(=O)(O)O", "delta_h_relative_to_the_lowest_isomer_listed_ev": 0.000}